Tautomeric equilibria, calculated (isolated molecules, 298.15 K, machine-learned potential, ±0.02 eV):

tautomer A: tautomer B; ΔH (A to B) (eV); ΔG (A to B) (eV)
CC(C)C1CC(C(F)(F)F)CCC1=O: CC(C)C1CC(C(F)(F)F)CC=C1O; 0.393; 0.394
CC(C)C1CC(C(F)(F)F)CCC1=O: CC(C)C1=C(O)CCC(C(F)(F)F)C1; 0.352; 0.342
CC(C)C1CC(CO)CCC1=O: CC(C)C1=C(O)CCC(CO)C1; 0.391; 0.382
CC(C)C1CC(CO)CCC1=O: CC(C)C1CC(CO)CC=C1O; 0.433; 0.431
CC(C)C1CC(Cl)CCC1=O: CC(C)C1CC(Cl)CC=C1O; 0.419; 0.409
CC(C)C1CC(Cl)CCC1=O: CC(C)C1=C(O)CCC(Cl)C1; 0.379; 0.361
CC(C)C1CC(F)CCC1=O: CC(C)C1CC(F)CC=C1O; 0.428; 0.427
CC(C)C1CC(F)CCC1=O: CC(C)C1=C(O)CCC(F)C1; 0.387; 0.376